# Computed conformers (gas phase, atoms numbered as in the SMILES, hydrogens last, from a machine-learned potential, ±0.004 eV)

## Clc1ccc([C@H]2C[C@H]2Oc2ccccc2)cc1

{"conformer": "1", "shape": "C4-C5-C6-C7 158°; C7-C8-O9-C10 151°; C8-O9-C10-C11 -3°", "delta_e_ev": 0.000}
{"conformer": "2", "shape": "C4-C5-C6-C7 157°; C7-C8-O9-C10 152°; C8-O9-C10-C11 -7°", "delta_e_ev": 0.001}
{"conformer": "3", "shape": "C4-C5-C6-C7 159°; C7-C8-O9-C10 -77°; C8-O9-C10-C11 -5°", "delta_e_ev": 0.062}
{"conformer": "4", "shape": "C4-C5-C6-C7 -135°; C7-C8-O9-C10 -82°; C8-O9-C10-C11 2°", "delta_e_ev": 0.073}

## Clc1ccc([C@H]2C[C@@H]2Oc2ccccc2)cc1

{"conformer": "1", "shape": "C4-C5-C6-C7 -24°; C7-C8-O9-C10 -149°; C8-O9-C10-C11 -178°", "delta_e_ev": 0.000}
{"conformer": "2", "shape": "C4-C5-C6-C7 -28°; C7-C8-O9-C10 -152°; C8-O9-C10-C11 -175°", "delta_e_ev": 0.000}
{"conformer": "3", "shape": "C4-C5-C6-C7 50°; C7-C8-O9-C10 82°; C8-O9-C10-C11 180°", "delta_e_ev": 0.075}